# Bonds broken and formed (calculated, gas phase, 298.15 K, bond dissociation enthalpies in kcal/mol, ±0.5 kcal/mol)

NC(=O)CNC(=O)C[N+](=O)[O-] + hydrogen fluoride, F → NC(=O)CF + NC(=O)C[N+](=O)[O-]; broken C-N in NC(=O)CNC(=O)C[N+](=O)[O-] 96.4, F-H in hydrogen fluoride, F 136.3; formed C-F in NC(=O)CF 108.8, N-H in NC(=O)C[N+](=O)[O-] 115.1; ΔH 232.7 - 223.9 = 8.8 kcal/mol

NCC[N+](=O)[O-] + water, O → O=[N+]([O-])CO + methylamine, CN; broken C-C in NCC[N+](=O)[O-] 83.9, O-H in water, O 118.6; formed C-O in O=[N+]([O-])CO 96.5, C-H in methylamine, CN 92.7; ΔH 202.5 - 189.2 = 13.3 kcal/mol